Calculated geometry (gas phase, Å, at the energy minimum)

26
C10H10BClO4
H -0.9955 -1.7628 -3.1681
H -2.4101 -3.6160 0.2008
H 0.1188 -2.7668 -2.2229
C 0.8780 0.4473 1.7056
C 0.2599 1.8919 -0.1079
H -1.2593 -0.1832 -1.3736
O 0.8737 -0.9675 -2.9004
C -0.2300 -1.7494 -2.3990
Cl 0.2355 4.0768 3.2269
H 0.9581 1.3666 3.6544
C -0.6599 -1.0631 -1.1107
C 0.6945 -0.5399 -0.5977
H -0.1337 3.9399 0.4187
O -1.9183 -3.1638 -0.4892
H 0.0841 2.0567 -1.1628
O 2.3680 0.4769 -2.0704
B -1.4785 -1.9423 -0.0866
H -1.3944 -0.6728 1.4025
C 1.4347 -0.2510 -1.9018
C 0.6248 0.6231 0.3467
C 0.7579 1.5050 2.6025
C 0.1400 2.9570 0.7723
O -1.7592 -1.5331 1.1819
H 1.1783 -0.5256 2.0730
H 1.2464 -1.3563 -0.1193
C 0.3862 2.7523 2.1252
SMILES: O=C1OC[C@@H](B(O)O)[C@@H]1c1ccc(Cl)cc1

22
C6H12BClO2
C 1.5557 0.5781 0.2571
H -0.6290 -0.7937 2.9192
O -1.2124 0.7204 -2.3789
H -2.0918 -0.5705 1.9496
O -1.1175 1.9352 -0.3703
C -0.9873 -1.7391 -0.1041
H 1.5871 -1.5575 0.0312
H -0.4677 -2.1997 -0.9339
Cl 1.6860 -0.1989 -2.3770
B -0.5066 1.1572 -1.3068
H 1.5267 1.9091 -1.4057
C 1.0622 0.9595 -1.1339
C -1.0188 -0.3922 1.9819
H 2.6424 0.6648 0.2870
H -2.0466 2.0657 -0.5732
H -0.8534 0.6854 1.9918
C 1.1605 -0.8271 0.7181
H 1.1534 1.3282 0.9425
H -2.0595 -1.8714 -0.0490
H -0.6714 0.1765 -2.9581
C -0.3260 -1.0309 0.8153
H 1.6139 -0.9991 1.6973
SMILES: C=C(C)CC[C@@H](Cl)B(O)O

24
C9H12O3
C -1.2799 0.1196 0.9144
H -1.1719 -0.9549 0.8957
H 1.3705 0.3462 -4.3342
H -2.2192 1.8026 1.7154
C -2.9663 -0.0035 2.7196
C -0.4669 0.9274 -0.0187
H -1.2874 -0.6417 3.9886
H -3.9872 0.3467 2.8236
C -2.3637 -0.6753 3.8791
H 1.7260 1.5902 -1.1755
C 1.1423 0.8462 -1.7200
C 2.0307 -0.2547 -3.7243
C -2.1301 0.7229 1.7458
H 2.6973 -0.9376 -4.2322
C 2.9116 -0.9699 -1.5050
H 3.5329 -0.3240 -0.8819
O -0.4900 2.1307 -0.1107
H 3.5607 -1.6190 -2.0879
O -2.8282 -1.4202 2.7544
H -2.9437 -0.8010 4.7837
H 2.3136 -1.5844 -0.8328
H 0.5030 1.3665 -2.4304
C 2.0271 -0.1520 -2.3949
O 0.3187 0.1393 -0.7721
SMILES: C=C(C)COC(=O)/C=C/[C@@H]1CO1